# Enthalpies of homolysis, calculated (gas phase, 298.15 K, machine-learned potential, ±2 kJ/mol)

## NC(=O)CC(CCO)=NO

bond  radicals formed                                enthalpy of homolysis (kJ/mol)
C-N   amino radical ([NH2]) + O=[C]CC(CCO)=NO        424
C-C   N[C]=O + [CH2]C(CCO)=NO                        324
C-C   [CH2]C(N)=O + OCC[C]=NO                        397
C-C   NC(=O)C[C]=NO + [CH2]CO                        419
C-C   [CH2]C(CC(N)=O)=NO + [CH2]O                    321
C-O   [CH2]CC(CC(N)=O)=NO + hydroxyl radical ([OH])  404
N-O   [N]=C(CCO)CC(N)=O + hydroxyl radical ([OH])    262
N-H   [NH]C(=O)CC(CCO)=NO + hydrogen atom ([H])      476
C-H   NC(=O)[CH]C(CCO)=NO + hydrogen atom ([H])      361
C-H   NC(=O)CC([CH]CO)=NO + hydrogen atom ([H])      370
C-H   NC(=O)CC(C[CH]O)=NO + hydrogen atom ([H])      392
O-H   NC(=O)CC(CC[O])=NO + hydrogen atom ([H])       452
O-H   NC(=O)CC(CCO)=N[O] + hydrogen atom ([H])       358

## CC(C)N1CCC([N+](=O)[O-])C1

bond  radicals formed                                       enthalpy of homolysis (kJ/mol)
C-C   methyl radical ([CH3]) + C[CH]N1CCC([N+](=O)[O-])C1   347
C-N   isopropyl radical (C[CH]C) + O=[N+]([O-])C1CC[N]C1    326
C-H   [CH2]C(C)N1CCC([N+](=O)[O-])C1 + hydrogen atom ([H])  426
C-H   C[C](C)N1CCC([N+](=O)[O-])C1 + hydrogen atom ([H])    386
C-H   CC(C)N1[CH]CC([N+](=O)[O-])C1 + hydrogen atom ([H])   385
C-H   CC(C)N1C[CH]C([N+](=O)[O-])C1 + hydrogen atom ([H])   415
C-H   CC(C)N1CC[C]([N+](=O)[O-])C1 + hydrogen atom ([H])    389
C-H   CC(C)N1[CH]C([N+](=O)[O-])CC1 + hydrogen atom ([H])   364
C-N   CC(C)N1C[CH]CC1 + O=[N+][O-]                          253

## C=CCNC(=O)COS(C)(=O)=O

bond  radicals formed                                   enthalpy of homolysis (kJ/mol)
C-C   vinyl radical ([CH]=C) + [CH2]NC(=O)COS(C)(=O)=O  392
C-N   allyl radical ([CH2]C=C) + CS(=O)(=O)OCC([NH])=O  349
C-N   C=CC[NH] + CS(=O)(=O)OC[C]=O                      417
C-C   C=CCN[C]=O + [CH2]OS(C)(=O)=O                     368
C-O   [CH2]C(=O)NCC=C + CS([O])(=O)=O                   352
O-S   C=CCNC(=O)C[O] + C[S](=O)=O                       334
C-S   C=CCNC(=O)CO[S](=O)=O + methyl radical ([CH3])    334
C-H   [CH]=CCNC(=O)COS(C)(=O)=O + hydrogen atom ([H])   466
C-H   C=[C]CNC(=O)COS(C)(=O)=O + hydrogen atom ([H])    457
C-H   C=C[CH]NC(=O)COS(C)(=O)=O + hydrogen atom ([H])   331
N-H   C=CC[N]C(=O)COS(C)(=O)=O + hydrogen atom ([H])    456
C-H   C=CCNC(=O)[CH]OS(C)(=O)=O + hydrogen atom ([H])   397
C-H   [CH2]S(=O)(=O)OCC(=O)NCC=C + hydrogen atom ([H])  440

## C=CC1CC(N)CO1

bond  radicals formed                         enthalpy of homolysis (kJ/mol)
C-C   vinyl radical ([CH]=C) + NC1C[CH]OC1    400
C-N   C=CC1C[CH]CO1 + amino radical ([NH2])   355
C-H   [CH]=CC1CC(N)CO1 + hydrogen atom ([H])  468
C-H   C=[C]C1CC(N)CO1 + hydrogen atom ([H])   456
C-H   C=C[C]1CC(N)CO1 + hydrogen atom ([H])   328
C-H   C=CC1[CH]C(N)CO1 + hydrogen atom ([H])  417
C-H   C=CC1C[C](N)CO1 + hydrogen atom ([H])   386
N-H   C=CC1CC([NH])CO1 + hydrogen atom ([H])  419
C-H   C=CC1CC(N)[CH]O1 + hydrogen atom ([H])  392

## O=C(O)CC1=CC1C(F)(F)F

bond  radicals formed                                 enthalpy of homolysis (kJ/mol)
C-O   O=[C]CC1=CC1C(F)(F)F + hydroxyl radical ([OH])  459
C-C   O=[C]O + [CH2]C1=CC1C(F)(F)F                    324
C-C   [CH2]C(=O)O + FC(F)(F)C1[C]=C1                  419
C-C   O=C(O)CC1=C[CH]1 + F[C](F)F                     427
C-F   O=C(O)CC1=CC1[C](F)F + fluorine atom ([F])      530
O-H   [O]C(=O)CC1=CC1C(F)(F)F + hydrogen atom ([H])   464
C-H   O=C(O)[CH]C1=CC1C(F)(F)F + hydrogen atom ([H])  350
C-H   O=C(O)CC1=[C]C1C(F)(F)F + hydrogen atom ([H])   469
C-H   O=C(O)CC1=C[C]1C(F)(F)F + hydrogen atom ([H])   424

## NCCC(=O)c1cccc(N)c1

bond  radicals formed                                 enthalpy of homolysis (kJ/mol)
C-N   amino radical ([NH2]) + [CH2]CC(=O)c1cccc(N)c1  363
C-C   [CH2]N + [CH2]C(=O)c1cccc(N)c1                  327
C-C   [CH2]CN + Nc1cccc([C]=O)c1                      359
C-C   NCC[C]=O + Nc1c[c]ccc1                          413
C-N   NCCC(=O)c1c[c]ccc1 + amino radical ([NH2])      438
N-H   [NH]CCC(=O)c1cccc(N)c1 + hydrogen atom ([H])    421
C-H   N[CH]CC(=O)c1cccc(N)c1 + hydrogen atom ([H])    386
C-H   NC[CH]C(=O)c1cccc(N)c1 + hydrogen atom ([H])    393
C-H   NCCC(=O)c1[c]ccc(N)c1 + hydrogen atom ([H])     472
C-H   NCCC(=O)c1c[c]cc(N)c1 + hydrogen atom ([H])     471
C-H   NCCC(=O)c1cc[c]c(N)c1 + hydrogen atom ([H])     474
N-H   [NH]c1cccc(C(=O)CCN)c1 + hydrogen atom ([H])    384
C-H   NCCC(=O)c1[c]c(N)ccc1 + hydrogen atom ([H])     472

## CC(=O)NCOC(=O)NCF

bond  radicals formed                              enthalpy of homolysis (kJ/mol)
C-C   methyl radical ([CH3]) + O=[C]NCOC(=O)NCF    374
C-N   acetyl radical (C[C]=O) + [NH]COC(=O)NCF     415
C-N   CC([NH])=O + [CH2]OC(=O)NCF                  418
C-O   [CH2]NC(C)=O + [O]C(=O)NCF                   370
C-O   CC(=O)NC[O] + O=[C]NCF                       428
C-N   CC(=O)NCO[C]=O + [NH]CF                      429
C-N   CC(=O)NCOC([NH])=O + [CH2]F                  431
C-F   [CH2]NC(=O)OCNC(C)=O + fluorine atom ([F])   461
C-H   [CH2]C(=O)NCOC(=O)NCF + hydrogen atom ([H])  412
N-H   CC(=O)[N]COC(=O)NCF + hydrogen atom ([H])    466
C-H   CC(=O)N[CH]OC(=O)NCF + hydrogen atom ([H])   413
N-H   CC(=O)NCOC(=O)[N]CF + hydrogen atom ([H])    467
C-H   CC(=O)NCOC(=O)N[CH]F + hydrogen atom ([H])   422